Distorted molecules, calculated positions (Å) and forces (eV/Å, ±0.009). Atoms in the order of the SMILES, hydrogens last

C=CC[C@@H](N)Cc1ccc(N)cc1

Energy above the relaxed shape: 0.387 eV

atom  x (Å)   y (Å)   z (Å)   Fx (eV/Å)  Fy (eV/Å)  Fz (eV/Å)
C1    -4.663  1.391   0.117   2.015      -1.291     1.326
C2    -3.876  0.298   0.357   -1.317     1.353      -1.004
C3    -2.647  0.289   1.175   0.222      1.842      1.091
C4    -1.391  0.070   0.379   1.470      1.249      -0.476
N5    -1.171  1.243   -0.531  -1.685     -0.576     1.314
C6    -0.139  -0.034  1.289   -1.045     -0.957     0.062
C7    1.117   -0.295  0.531   -0.212     -0.441     -0.355
C8    1.965   0.734   0.151   -0.791     0.678      1.210
C9    3.110   0.491   -0.531  1.938      0.060      -2.186
C10   3.404   -0.797  -1.039  0.130      1.116      0.771
N11   4.540   -1.019  -1.829  -0.465     0.828      0.065
C12   2.520   -1.806  -0.679  2.359      -1.534     -1.719
C13   1.439   -1.586  0.075   -2.119     0.781      1.539
H14   -5.515  1.339   -0.493  -0.925     -0.087     -0.725
H15   -4.440  2.325   0.618   -0.024     -0.003     -0.101
H16   -4.115  -0.625  -0.167  -0.047     -0.016     0.084
H17   -2.527  1.293   1.714   -0.242     -1.244     -0.658
H18   -2.722  -0.470  1.938   0.010      -0.392     0.328
H19   -1.453  -0.854  -0.172  -0.159     -0.552     -0.358
H20   -0.393  1.075   -1.111  0.980      -0.274     -0.804
H21   -1.999  1.326   -1.117  0.235      0.125      -0.034
H22   -0.349  -0.885  1.976   0.288      0.594      -0.168
H23   -0.060  0.888   1.844   0.009      0.253      0.329
H24   1.771   1.760   0.467   -0.141     -0.291     -0.020
H25   3.755   1.346   -0.836  -0.422     -0.757     0.379
H26   4.910   -1.937  -1.782  0.246      -0.661     0.060
H27   5.257   -0.317  -1.707  -0.140     -0.189     -0.034
H28   2.769   -2.823  -1.008  -0.231     0.311      0.092
H29   0.792   -2.415  0.346   0.062      0.078      -0.007

C=C(CO/C=C\c1ccco1)[C@@H]1CO1

Energy above the relaxed shape: 2.064 eV

atom  x (Å)   y (Å)   z (Å)   Fx (eV/Å)  Fy (eV/Å)  Fz (eV/Å)
C1    -0.686  2.685   1.979   -0.893     0.728      0.361
C2    -0.503  1.368   1.958   -0.549     -0.824     -1.488
C3    0.824   0.641   2.191   -0.842     1.928      -0.920
O4    1.236   -0.042  1.035   0.231      -1.264     -0.779
C5    1.693   0.694   -0.060  -0.541     2.843      10.233
C6    1.571   0.329   -1.214  -1.749     -5.760     -7.840
C7    1.008   -1.019  -1.642  -0.098     2.794      -0.124
C8    0.476   -2.092  -1.012  0.702      0.903      1.238
C9    0.054   -3.000  -1.940  1.587      2.252      -4.261
C10   0.397   -2.387  -3.170  -2.873     -3.004     -0.678
O11   0.786   -1.178  -2.998  2.600      2.563      1.242
C12   -1.622  0.512   1.396   0.329      -2.843     2.503
C13   -1.979  0.383   -0.009  1.565      5.187      1.537
O14   -2.832  1.104   1.036   0.543      -0.543     -1.082
H15   0.156   3.282   2.333   -0.472     0.302      -0.177
H16   -1.720  3.135   1.743   1.979      -0.704     0.370
H17   0.764   -0.008  3.023   -0.168     -1.266     0.467
H18   1.564   1.363   2.468   0.580      0.760      0.143
H19   1.995   1.663   0.285   0.582      0.493      -0.348
H20   1.965   0.918   -1.968  0.529      0.967      -1.419
H21   0.448   -2.178  0.024   -0.007     -0.173     1.462
H22   -0.378  -3.903  -1.894  -1.291     -2.979     0.588
H23   0.202   -2.585  -4.243  0.063      -0.472     1.083
H24   -1.749  -0.483  2.020   0.174      1.848      -1.079
H25   -1.458  1.165   -0.622  -0.737     -1.143     0.159
H26   -2.404  -0.430  -0.421  -1.245     -2.592     -1.192

Cc1ccc(C(=O)CC(=O)CN)cc1

Energy above the relaxed shape: 2.933 eV

atom  x (Å)   y (Å)   z (Å)   Fx (eV/Å)  Fy (eV/Å)  Fz (eV/Å)
C1    4.504   -1.080  -0.166  -2.967     -0.391     0.256
C2    2.988   -0.722  0.196   2.900      -2.686     1.396
C3    2.310   -1.611  1.063   -0.251     0.872      -1.487
C4    0.976   -1.347  1.298   -0.987     -4.133     2.965
C5    0.286   -0.253  0.873   2.131      1.425      -1.078
C6    -1.074  -0.011  1.205   -3.487     -2.337     1.228
O7    -1.803  -0.917  1.711   1.791      2.166      -1.048
C8    -1.723  1.296   0.851   -1.252     2.090      2.129
C9    -2.227  1.355   -0.550  -7.259     -6.175     5.895
O10   -1.739  1.753   -1.465  5.262      4.334      -7.770
C11   -3.696  0.578   -0.755  1.464      -0.905     -0.153
N12   -4.018  0.268   -2.215  -8.625     10.177     7.900
C13   1.040   0.645   0.107   -0.686     0.735      -0.290
C14   2.364   0.392   -0.230  -1.322     0.669      -0.273
H15   5.025   -1.439  0.729   -0.171     -0.091     -0.425
H16   4.434   -1.837  -0.982  0.521      0.532      0.697
H17   4.926   -0.171  -0.497  0.847      0.733      -0.585
H18   2.780   -2.537  1.354   -0.048     0.046      0.301
H19   0.401   -2.137  1.942   0.977      1.651      -1.261
H20   -1.051  2.199   0.914   -0.561     -0.993     0.534
H21   -2.689  1.399   1.560   2.358      -0.107     -1.474
H22   -3.631  -0.414  -0.217  -0.213     1.291      -0.228
H23   -4.386  1.280   -0.233  -0.106     -0.842     -0.736
H24   -3.865  1.162   -2.632  -0.073     0.337      -0.919
H25   -3.478  -0.283  -2.542  8.908      -9.011     -4.997
H26   0.567   1.549   -0.281  0.218      -0.258     0.065
H27   2.845   1.048   -0.893  0.634      0.875      -0.647